# Geometry (computed, isolated molecules, Å, at the energy minimum)

## C#C[C@H](Br)[Si](C)(C)N1CC[C@H](OC)[C@H](S(N)(=O)=O)[C@@H]1C(=O)O, C12H21BrN2O5SSi

43
C12H21BrN2O5SSi
C 1.225 -4.605 3.030
C 1.228 -3.527 2.486
C 1.138 -2.252 1.815
Br 1.696 -0.805 3.032
Si -0.635 -1.892 1.195
C -1.010 -3.258 -0.012
C -1.777 -1.907 2.654
N -0.665 -0.367 0.411
C -1.325 0.835 0.918
C -0.355 2.001 1.097
C 0.413 2.243 -0.199
O -0.499 2.568 -1.235
C -0.585 3.955 -1.480
C 1.114 0.945 -0.571
S 2.452 1.089 -1.744
N 1.874 2.003 -2.967
O 3.462 1.891 -1.124
O 2.759 -0.250 -2.147
C 0.098 -0.185 -0.804
C -0.742 -0.014 -2.070
O -0.279 0.198 -3.163
O -2.049 -0.232 -1.876
H 1.253 -5.551 3.511
H 1.860 -2.202 0.999
H -0.915 -4.232 0.470
H -0.333 -3.250 -0.868
H -2.027 -3.154 -0.390
H -1.493 -1.169 3.403
H -2.806 -1.718 2.348
H -1.737 -2.890 3.124
H -2.119 1.135 0.230
H -1.791 0.597 1.871
H -0.913 2.902 1.361
H 0.349 1.787 1.902
H 1.156 3.035 -0.081
H -0.880 4.503 -0.580
H 0.370 4.341 -1.842
H -1.344 4.097 -2.244
H 1.691 0.626 0.304
H 2.644 2.469 -3.427
H 1.278 1.464 -3.584
H 0.679 -1.088 -1.011
H -2.459 -0.139 -2.745

Rotational constants (GHz): 0.310, 0.153, 0.140

## C#C[C@H](Br)[Si](C)(C)N1CC[C@H](OC)[C@@H](S(N)(=O)=O)[C@H]1C(=O)O, C12H21BrN2O5SSi

43
C12H21BrN2O5SSi
C -1.668 0.491 -5.566
C -1.630 -0.038 -4.482
C -1.552 -0.590 -3.151
Br -3.325 -1.241 -2.581
Si -0.942 0.702 -1.886
C -2.109 2.139 -1.897
C 0.771 1.168 -2.443
N -0.948 -0.059 -0.333
C -1.519 0.543 0.872
C -0.448 1.199 1.736
C 0.682 0.229 2.084
O 1.746 0.906 2.710
C 1.612 0.957 4.114
C 1.206 -0.397 0.800
S 2.646 -1.464 0.981
N 2.490 -2.128 2.465
O 3.813 -0.645 1.040
O 2.522 -2.441 -0.059
C 0.070 -1.044 -0.010
C -0.570 -2.255 0.688
O -0.045 -2.881 1.570
O -1.770 -2.595 0.220
H -1.707 0.928 -6.533
H -0.929 -1.484 -3.147
H -2.146 2.555 -2.905
H -3.120 1.845 -1.619
H -1.774 2.928 -1.222
H 0.751 1.510 -3.478
H 1.172 1.975 -1.827
H 1.466 0.329 -2.386
H -2.275 1.270 0.584
H -2.033 -0.234 1.451
H -0.896 1.584 2.654
H -0.007 2.043 1.200
H 0.311 -0.570 2.735
H 0.709 1.495 4.418
H 1.587 -0.051 4.534
H 2.480 1.487 4.494
H 1.622 0.402 0.179
H 1.916 -2.960 2.453
H 3.401 -2.237 2.888
H 0.503 -1.450 -0.929
H -2.064 -1.922 -0.417

Rotational constants (GHz): 0.364, 0.124, 0.121